Calculated positions (Å) and forces (kJ/mol/Å, ±0.9), a distorted molecule. Atoms in the order of the SMILES, hydrogens last

## COC[C@@H](Cl)CCC(=O)O

Energy above the relaxed shape: 23.3 kJ/mol

atom x y z Fx Fy Fz
C1 -0.355 -3.450 0.250 31.1 64.2 -54.1
O2 0.002 -2.075 0.079 85.5 -104.9 54.3
C3 -1.023 -1.333 -0.445 -165.1 19.6 -19.2
C4 -0.550 0.088 -0.608 -77.2 6.5 -43.0
Cl5 -1.922 1.018 -1.379 23.2 -26.8 8.0
C6 -0.216 0.706 0.708 298.0 41.9 -86.4
C7 0.262 2.160 0.592 -46.0 12.0 74.5
C8 1.546 2.346 -0.125 146.1 -52.2 -181.7
O9 2.241 1.440 -0.581 -87.0 144.2 88.7
O10 1.877 3.675 -0.334 -72.3 -124.4 69.5
H11 -1.190 -3.534 0.938 -30.9 -7.7 2.1
H12 0.506 -3.938 0.689 7.7 -8.9 -8.4
H13 -0.597 -3.887 -0.736 0.5 1.5 47.3
H14 -1.920 -1.349 0.235 50.4 3.8 -45.9
H15 -1.346 -1.717 -1.424 -0.8 -3.5 9.0
H16 0.259 0.124 -1.332 8.9 12.9 18.4
H17 0.627 0.096 1.108 -53.9 37.1 -14.9
H18 -1.000 0.651 1.389 -151.6 -12.3 99.7
H19 -0.501 2.795 0.119 24.3 -9.9 19.3
H20 0.443 2.547 1.603 -22.0 10.6 -14.9
H21 2.725 3.657 -0.777 30.9 -3.8 -22.3